**Calculated bonds broken and formed (gas phase, 298.15 K, bond dissociation enthalpies in kJ/mol, from a machine-learned potential, ±2 kJ/mol)**

C=CCCOOC + S -> COOCCS + C=C
Broken: C-C in C=CCCOOC 424.3, S-H in S 380.5
Formed: C-S in COOCCS 317.2, C-H in C=C 462.1
ΔH = 804.8 - 779.3 = 25.5 kJ/mol

CCC1CC(C2CC2)OC1=O + Cl -> O=C1OC(C2CC2)CC1CCl + C
Broken: C-C in CCC1CC(C2CC2)OC1=O 378.2, Cl-H in Cl 431.1
Formed: C-Cl in O=C1OC(C2CC2)CC1CCl 355.6, C-H in C 438.0
ΔH = 809.3 - 793.6 = 15.7 kJ/mol

C#Cc1ccc(C)o1 + CCl -> Cc1ccc(C)o1 + C#CCl
Broken: C-C in C#Cc1ccc(C)o1 614.4, C-Cl in CCl 349.7
Formed: C-C in Cc1ccc(C)o1 471.4, C-Cl in C#CCl 458.6
ΔH = 964.1 - 930.0 = 34.1 kJ/mol